Distorted molecules, calculated positions (Å), relaxed positions (Å), forces (eV/Å, ±0.009) and work on the way back, half of force times distance (eV). Atoms in the order of the SMILES, hydrogens last

CO/N=C\C=C/C(C)C:

Positions:
C1 3.249 -1.819 2.604
O2 2.426 -1.008 1.805
N3 1.326 -1.717 1.458
C4 0.519 -1.009 0.700
C5 0.714 0.360 0.242
C6 -0.137 1.056 -0.428
C7 -1.450 0.569 -1.017
C8 -2.571 1.417 -0.523
C9 -1.430 0.604 -2.567
H10 2.746 -2.166 3.544
H11 3.580 -2.730 2.023
H12 4.152 -1.199 2.916
H13 -0.308 -1.520 0.397
H14 1.626 0.833 0.603
H15 0.086 2.052 -0.723
H16 -1.682 -0.430 -0.732
H17 -3.528 1.130 -0.945
H18 -2.443 2.457 -0.782
H19 -2.647 1.367 0.563
H20 -0.654 -0.049 -2.941
H21 -1.226 1.613 -2.867
H22 -2.401 0.298 -2.972

Relaxed positions:
C1 3.281 -1.833 2.594
O2 2.463 -0.990 1.799
N3 1.331 -1.714 1.432
C4 0.531 -1.020 0.701
C5 0.718 0.354 0.269
C6 -0.155 1.032 -0.494
C7 -1.463 0.558 -1.048
C8 -2.597 1.435 -0.519
C9 -1.424 0.597 -2.575
H10 2.753 -2.144 3.493
H11 3.590 -2.711 2.029
H12 4.148 -1.235 2.860
H13 -0.351 -1.572 0.410
H14 1.626 0.839 0.593
H15 0.099 2.056 -0.753
H16 -1.649 -0.470 -0.736
H17 -3.554 1.115 -0.933
H18 -2.439 2.475 -0.807
H19 -2.657 1.390 0.567
H20 -0.638 -0.046 -2.967
H21 -1.235 1.614 -2.925
H22 -2.377 0.272 -2.992

Forces:
C1 1.435 -0.811 0.884
O2 0.816 0.669 0.436
N3 -1.771 0.542 -1.266
C4 2.692 0.401 1.189
C5 2.682 -1.458 2.516
C6 -2.908 0.408 -2.488
C7 0.458 0.371 -0.832
C8 -0.766 0.515 0.675
C9 -0.044 -0.334 0.923
H10 0.199 0.369 -0.897
H11 -0.249 0.977 0.634
H12 -1.207 -0.740 -0.634
H13 -2.114 -1.405 -0.633
H14 -0.148 -0.101 -0.185
H15 0.288 0.830 -0.007
H16 0.143 -0.936 0.360
H17 -0.120 -0.237 -0.051
H18 0.218 0.450 -0.120
H19 -0.075 0.004 0.028
H20 0.134 -0.103 -0.227
H21 0.116 0.537 -0.412
H22 0.220 0.051 0.105

Work:
C1 0.024
O2 0.020
N3 0.013
C4 0.015
C5 0.044
C6 0.103
C7 0.008
C8 0.016
C9 -0.003
H10 0.028
H11 0.010
H12 0.033
H13 0.078
H14 0.001
H15 0.004
H16 0.020
H17 0.003
H18 0.006
H19 0.000
H20 0.004
H21 0.012
H22 0.001

Sum of the work: 0.439 eV. Energy above the relaxed shape: 0.435 eV

FC(F)(F)[C@@H]1C[C@@H]1/C=C/c1ccccc1:

Positions:
F1 1.981 2.932 2.971
C2 1.209 1.936 2.445
F3 0.994 2.233 1.206
F4 0.030 2.040 3.037
C5 1.860 0.618 2.681
C6 2.687 0.010 1.644
C7 1.423 -0.607 1.985
C8 0.243 -0.601 1.026
C9 0.331 -0.546 -0.288
C10 -0.747 -0.558 -1.288
C11 -2.104 -0.687 -0.904
C12 -3.112 -0.611 -1.828
C13 -2.802 -0.520 -3.234
C14 -1.452 -0.408 -3.623
C15 -0.443 -0.455 -2.622
H16 2.174 0.510 3.740
H17 2.750 0.571 0.705
H18 3.653 -0.513 1.958
H19 1.444 -1.534 2.592
H20 -0.754 -0.636 1.429
H21 1.342 -0.486 -0.720
H22 -2.360 -0.747 0.119
H23 -4.145 -0.712 -1.547
H24 -3.570 -0.538 -3.959
H25 -1.128 -0.322 -4.640
H26 0.570 -0.372 -2.956

Relaxed positions:
F1 1.966 2.928 3.009
C2 1.210 1.953 2.483
F3 1.029 2.250 1.194
F4 0.011 2.033 3.081
C5 1.842 0.621 2.704
C6 2.702 0.012 1.632
C7 1.381 -0.612 1.962
C8 0.232 -0.600 1.025
C9 0.348 -0.553 -0.306
C10 -0.751 -0.550 -1.278
C11 -2.098 -0.653 -0.910
C12 -3.097 -0.644 -1.871
C13 -2.777 -0.532 -3.222
C14 -1.445 -0.428 -3.601
C15 -0.444 -0.439 -2.637
H16 2.140 0.491 3.734
H17 2.769 0.562 0.705
H18 3.606 -0.488 1.941
H19 1.430 -1.499 2.582
H20 -0.748 -0.651 1.486
H21 1.343 -0.506 -0.734
H22 -2.369 -0.741 0.132
H23 -4.132 -0.725 -1.567
H24 -3.559 -0.524 -3.967
H25 -1.183 -0.339 -4.647
H26 0.593 -0.358 -2.937

Forces:
F1 -0.120 -0.386 -0.171
C2 0.676 0.407 1.401
F3 0.169 0.277 -1.996
F4 -0.727 -0.210 0.816
C5 -0.051 0.824 2.377
C6 3.422 -0.462 -1.055
C7 -2.529 -1.894 -0.518
C8 0.270 0.042 1.022
C9 1.215 -0.033 -1.426
C10 -0.513 -0.270 1.097
C11 0.605 0.631 -0.669
C12 0.229 -0.398 -2.160
C13 1.616 0.199 1.542
C14 -0.478 -0.424 1.645
C15 -0.910 0.309 -1.378
H16 -0.288 0.162 -0.908
H17 0.043 -0.386 0.358
H18 -1.520 0.935 -0.545
H19 0.101 0.770 -0.340
H20 -0.120 -0.081 0.596
H21 -0.414 -0.036 0.090
H22 -0.157 -0.160 0.917
H23 -0.139 0.063 0.181
H24 -0.703 0.079 -0.563
H25 -0.202 0.010 -0.383
H26 0.528 0.031 0.069

Work:
F1 -0.002
C2 0.030
F3 0.017
F4 0.026
C5 0.029
C6 0.032
C7 0.064
C8 -0.002
C9 0.023
C10 0.005
C11 0.015
C12 0.055
C13 0.028
C14 0.021
C15 0.013
H16 0.006
H17 0.002
H18 0.052
H19 0.014
H20 0.017
H21 0.000
H22 0.006
H23 -0.003
H24 -0.001
H25 0.007
H26 0.007

Sum of the work: 0.462 eV. Energy above the relaxed shape: 0.464 eV